Bonds broken and formed, calculated (isolated molecules, 298.15 K, bond dissociation enthalpies in kcal/mol, machine-learned potential, ±0.5 kcal/mol)

CBOC(F)(F)F + CCl → C + FC(F)(F)OBCCl; broken H-C in CBOC(F)(F)F 97.0, C-Cl in CCl 83.6; formed H-C in C 104.7, C-Cl in FC(F)(F)OBCCl 74.9; ΔH 180.6 - 179.6 = 1.0 kcal/mol

ON=C(CS)C1CC1 + Cl → SCCl + ON=CC1CC1; broken C-C in ON=C(CS)C1CC1 89.3, Cl-H in Cl 103.0; formed C-Cl in SCCl 76.0, C-H in ON=CC1CC1 104.2; ΔH 192.3 - 180.2 = 12.1 kcal/mol